# Vibrations of C[C@H](C[N+](=O)[O-])C1CC1, C6H11NO2 (calculated, gas phase, harmonic)

Frequencies (harmonic, cm-1): 63, 69, 98, 161, 219, 229, 283, 303, 435, 465, 489, 650, 745, 771, 811, 837, 912, 927, 944, 971, 980, 1018, 1058, 1087, 1122, 1137, 1164, 1203, 1205, 1227, 1262, 1318, 1331, 1374, 1416, 1418, 1441, 1476, 1482, 1504, 1508, 1522, 1611, 3034, 3050, 3090, 3108, 3126, 3141, 3143, 3151, 3162, 3230, 3245
Zero-point energy: 4.633 eV
Entropy at 298.15 K (vibrations below 60 cm^-1 counted as 60): 400.7 J/(mol K)
Rotational constants (GHz): 2.236, 1.321, 1.001